# Computed enthalpies of isomers (gas phase, 298.15 K)

## C14H21N5OS (±0.3 kcal/mol)

| isomer | relative enthalpy (kcal/mol) |
| --- | --- |
| NNC[C@H]1CCCC[C@@H]1[C@](N)(O)c1nccc2nscc12 | 0.0 |
| NNC[C@H]1CCCC[C@H]1[C@@](N)(O)c1nccc2nscc12 | 2.0 |
| NNC[C@H]1CCCC[C@@H]1[C@@](N)(O)c1nccc2nscc12 | 2.5 |
| NNC[C@H]1CCCC[C@H]1[C@](N)(O)c1nccc2nscc12 | 3.3 |

## C15H22N2O5S (±1 kcal/mol)

| isomer | relative enthalpy (kcal/mol) |
| --- | --- |
| NC(=O)[C@H]1CCCC[C@]1(COc1ccccc1)S(=O)(=O)NCO | 0.0 |
| COC[C@H]1CC[C@H](Sc2c[nH]c(CO)n2)O[C@]2(C(=O)OC)C[C@H]12 | 49.5 |

## C10H15N3OS (±0.2 kcal/mol)

| isomer | relative enthalpy (kcal/mol) |
| --- | --- |
| O[C@H](c1cccnn1)[C@H]1CNCCCS1 | 0.0 |
| O[C@H](c1cccnn1)[C@@H]1CNCCCS1 | 0.8 |

## C4H10NOP (±0.17 kcal/mol)

| isomer | relative enthalpy (kcal/mol) |
| --- | --- |
| CP(C)C/C=N\O | 0.0 |
| CP(C)C/C=N/O | 0.3 |